Geometry, calculated (gas phase, Å, at the energy minimum):

22
C8H9NO4
H 0.0933 0.2496 2.0924
C 0.8220 0.8266 1.5250
H 1.3693 2.8325 5.5093
O 2.2052 -0.2452 -0.1212
H 2.8179 1.6097 1.7317
O -1.9736 0.0625 -3.3388
C -2.0848 0.0284 -0.9723
C -1.3360 -2.4984 -3.5233
C 1.8299 1.7420 3.5769
O -1.5919 -1.8746 -2.2536
C -1.8690 -0.5786 -2.3278
H -1.1425 -3.5394 -3.2973
H 2.5734 0.0805 2.5346
H 0.3349 1.7747 1.3004
H -3.0796 0.3540 -0.7024
H -2.2008 -2.3939 -4.1722
N -1.1719 0.2840 -0.1227
C 2.1032 1.0405 2.3249
C 1.5781 2.3226 4.6023
O 0.0717 -0.1536 -0.6115
H -0.4717 -2.0363 -3.9914
C 1.1229 0.1126 0.2370

Structure: C#CCCC(=O)O/N=C\C(=O)OC

17
C4H9NO3
H -0.9540 0.4814 2.1431
C -1.3499 -2.1160 -0.8486
O 0.8393 0.7298 1.6131
H 2.5507 0.7822 -0.3303
H -0.2887 1.7571 0.2796
H -2.3953 -2.0928 -1.1440
N 0.0418 -0.1700 -0.4323
H -0.7239 -2.2181 -1.7315
O -0.2729 1.1077 2.4595
O -1.7623 -0.5310 0.8830
H 1.5644 1.7311 -1.4619
C 0.5070 1.0147 0.2700
C -1.0511 -0.8736 -0.0533
C 1.7567 1.5244 -0.4106
H 2.0871 2.4359 0.0775
H 0.6561 -0.5836 -1.1108
H -1.2050 -2.9794 -0.2026

Structure: CC(=O)N[C@H](C)OO

20
C6H9N3S2
H 0.9927 0.1810 -2.5644
H -2.0081 -1.3637 -1.2871
S 1.3142 -0.9426 3.1316
C 0.4257 0.1035 2.1552
N 2.3497 -1.3767 1.8376
N 2.0264 -0.7609 0.7566
S -0.9453 1.1409 2.3543
H -1.6577 1.9101 0.1697
C 0.3656 -0.5692 -2.0849
H 0.9267 1.4792 -0.7317
C -1.3997 -0.9066 -0.5090
C 0.9651 0.0714 0.8914
H -0.2410 -1.0514 -2.8496
N -0.5202 0.0763 -1.1252
C 0.2310 0.8684 -0.1562
H -0.8517 -1.7045 0.0110
H 1.0164 -1.3231 -1.6258
H -0.2346 2.7868 0.7653
H -2.0644 -0.4259 0.2064
C -0.6908 1.8068 0.6550

Structure: CN(C)[C@H]1CSc2snnc21

32
C14H15ClO2
C 1.3426 0.0495 1.6327
H 1.7560 -3.3017 2.0567
C -0.8613 -0.3969 -2.2766
H -0.5595 -1.2374 -0.3103
C -0.2744 0.9739 -2.0103
H -0.0976 -1.0293 -2.7333
C 0.1549 0.1984 2.3490
H 1.0593 1.0252 -3.6953
H -4.0345 0.9449 0.6519
O 0.4632 2.8025 -0.1639
H -1.6734 -0.2852 -2.9966
Cl -0.6303 -3.5142 3.5752
C 1.9451 1.2369 0.9242
C -3.2804 0.3642 0.1817
H -0.5148 1.7818 -3.9809
O 0.7935 0.7594 -1.0573
H 0.6940 2.6150 -2.9986
H 2.1214 2.0656 1.6057
H 2.8278 -1.3492 0.9726
H 2.8881 0.9539 0.4581
H -1.7763 -2.0671 -1.2647
H -1.3848 -0.7801 3.4919
C -1.3829 -1.0829 -1.0098
C -0.4579 -0.8928 2.9500
H -1.0132 1.6161 -1.5328
C 0.1304 -2.1457 2.8355
H -0.3095 1.1736 2.4196
C 0.9969 1.7234 -0.1478
C 1.3150 -2.3192 2.1345
C -2.4287 -0.3069 -0.3456
C 1.9120 -1.2165 1.5331
C 0.2792 1.6409 -3.2484

Structure: C#CCC[C@H](C)OC(=O)Cc1ccc(Cl)cc1

23
C6H12N2O2S
C 1.2396 0.1921 1.2953
H 1.7768 -0.6463 1.7283
H -2.7377 -0.7193 -0.4432
O 2.6061 -1.5976 -2.5014
H -1.5553 -1.5137 -1.5154
H 1.1220 0.0821 -2.0648
H -3.0105 -0.7687 -2.1875
S -1.4414 0.9031 -1.6857
C -0.3613 1.0145 -0.2455
C 0.0359 0.6501 2.1391
N 2.1875 -1.3945 -1.3749
N 1.5236 -0.1992 -1.1768
H 0.2350 1.9078 -0.4529
H -1.9230 0.5419 1.1753
H -1.3293 2.1841 1.3058
H 1.9463 1.0097 1.1444
H 0.3208 1.4207 2.8513
H 0.0598 -1.0879 0.0362
C -2.2507 -0.6841 -1.4148
O 2.3307 -2.1194 -0.4052
C -1.0245 1.1558 1.1282
C 0.6115 -0.1463 -0.0494
H -0.3618 -0.1848 2.7135

Structure: CS[C@H]1CCC[C@@H]1N[N+](=O)[O-]